Enthalpies of isomers, calculated (isolated molecules, 298.15 K, from a machine-learned potential, ±1 kJ/mol):

C7H11ClOS

isomer: relative enthalpy (kJ/mol)
- CS[C@@H]1CC[C@H](CCl)C1=O: 0
- CS[C@@H]1CC[C@@H](CCl)C1=O: 7

C17H18O

- COc1ccc(/C=C\Cc2ccc(C)cc2)cc1: 6
- COc1ccc(/C=C/Cc2ccc(C)cc2)cc1: 0